# Bond lengths and angles (computed, isolated molecules, atoms numbered as in the SMILES, hydrogens last)

## COC(=O)CC=C=CC(N)=O

bond,length (Å)
C1-O2,1.435
O2-C3,1.335
C3=O4,1.207
C3-C5,1.514
C5-C6,1.502
C6=C7,1.307
C7=C8,1.309
C8-C9,1.497
C9-N10,1.353
C9=O11,1.218
C1-H12,1.086
C1-H13,1.083
C1-H14,1.086
C5-H15,1.088
C5-H16,1.091
C6-H17,1.083
C8-H18,1.081
N10-H19,1.003
N10-H20,1.009

angle,value (degrees)
C1-O2-C3,114.7
O2-C3-O4,123.5
O2-C3-C5,111.2
O4-C3-C5,125.3
C3-C5-C6,111.6
C5-C6-C7,122.5
C6-C7-C8,174.8
C7-C8-C9,122.6
C8-C9-N10,116.1
C8-C9-O11,120.2
N10-C9-O11,123.7

## C#CCN(C=O)CCc1ccccc1

bond,length (Å)
C1#C2,1.205
C2-C3,1.467
C3-N4,1.449
N4-C5,1.353
C5=O6,1.216
N4-C7,1.454
C7-C8,1.531
C8-C9,1.502
C9:C10,1.394
C10:C11,1.392
C11:C12,1.390
C12:C13,1.392
C13:C14,1.390
C14:C9,1.396
C1-H15,1.062
C3-H16,1.092
C3-H17,1.090
C5-H18,1.101
C7-H19,1.090
C7-H20,1.089
C8-H21,1.091
C8-H22,1.089
C10-H23,1.083
C11-H24,1.081
C12-H25,1.081
C13-H26,1.081
C14-H27,1.083

angle,value (degrees)
C1-C2-C3,179.0
C2-C3-N4,112.6
C3-N4-C5,121.2
C3-N4-C7,119.6
C5-N4-C7,119.2
N4-C5-O6,124.4
N4-C7-C8,112.4
C7-C8-C9,111.7
C8-C9-C10,120.5
C8-C9-C14,120.7
C10-C9-C14,118.6
C9-C10-C11,120.8
C10-C11-C12,120.1
C11-C12-C13,119.6